Calculated enthalpies of isomers (isolated molecules, 298.15 K):

C4H5BrO (±0.007 eV)

| isomer | enthalpy above the lowest of these (eV) |
| --- | --- |
| Br/C=C\[C@H]1CO1 | 0.000 |
| Br/C=C/[C@H]1CO1 | 0.009 |

C13H14N2O (±0.011 eV)

| isomer | enthalpy above the lowest of these (eV) |
| --- | --- |
| C=C[C@H](OC/C=C\N)c1ccc(C#N)cc1 | 0.000 |
| C=C[C@H](OC/C=C/N)c1ccc(C#N)cc1 | 0.037 |

C4H3N3O2 (±0.018 eV)

| isomer | enthalpy above the lowest of these (eV) |
| --- | --- |
| N#C[C@H]1NC(=O)NC1=O | 0.000 |
| O=COc1ncncn1 | 0.790 |
| O=C(O)c1nccnn1 | 1.608 |
| O=[N+]([O-])c1ncccn1 | 3.802 |

C7H11NO2S (±0.02 eV)

| isomer | enthalpy above the lowest of these (eV) |
| --- | --- |
| O=C(O)N1CS[C@H]2CCC[C@H]21 | 0.000 |
| NC(=O)O[C@H]1CS[C@@H]2CC[C@@H]21 | 0.653 |
| CCc1ccc(S(C)(=O)=O)[nH]1 | 1.192 |
| CCCS(=O)(=O)c1cc[nH]c1 | 1.281 |
| COc1ncsc1[C@H](C)CO | 1.452 |
| COc1[nH]c(CCO)cc1S | 1.712 |
| C[S@](=O)c1ccc(CCO)[nH]1 | 1.849 |
| COCc1ccc([S@](C)=O)[nH]1 | 2.364 |
| C#C[C@H]1CC[C@H](S(N)(=O)=O)C1 | 2.426 |
| C=C/C=C(/C(=O)CN)[S@](C)=O | 2.844 |
| CC(C)c1cc([S@](C)=O)no1 | 2.984 |
| O=[N+]([O-])[C@]12CCCC[C@H]1CS2 | 3.675 |

C15H16 (±0.011 eV)

| isomer | enthalpy above the lowest of these (eV) |
| --- | --- |
| C#CC/C=C/[C@H]1C[C@@H]1c1ccc(C)cc1 | 0.000 |
| C#CC/C=C/[C@H]1C[C@H]1c1ccc(C)cc1 | 0.025 |
| C#CC/C=C\[C@H]1C[C@@H]1c1ccc(C)cc1 | 0.043 |
| C#CC/C=C\[C@H]1C[C@H]1c1ccc(C)cc1 | 0.083 |

C13H14O2 (±0.03 eV)

| isomer | enthalpy above the lowest of these (eV) |
| --- | --- |
| C=C(C)c1cccc(/C=C/CC(=O)O)c1 | 0.000 |
| CC(=O)CC(=O)/C=C/Cc1ccccc1 | 0.298 |
| C=Cc1cccc(/C=C/COC(C)=O)c1 | 0.425 |
| O=C1[C@@H]([C@H]2CO2)CC[C@H]1c1ccccc1 | 0.928 |
| C#CCCOC(=O)CCc1ccccc1 | 1.171 |
| C=C/C=C(/C(=O)COC)c1ccccc1 | 1.468 |
| CC#C[C@H](O)C(=O)CCc1ccccc1 | 1.509 |
| C=CO[C@H](/C=C/[C@@H]1CO1)c1ccccc1 | 2.586 |

C8H8O3 (±0.02 eV)

| isomer | enthalpy above the lowest of these (eV) |
| --- | --- |
| O=C(OCO)c1ccccc1 | 0.000 |
| O=C(CO)Oc1ccccc1 | 0.420 |
| O=C(CO)c1cccc(O)c1 | 0.479 |
| CC(=O)Cc1cc(=O)cco1 | 1.113 |

C14H21F3OS2 (±0.013 eV)

| isomer | enthalpy above the lowest of these (eV) |
| --- | --- |
| FC(F)(F)O/C(=C/[C@H]1CSCC[C@H]1S)C1CCCCC1 | 0.000 |
| FC(F)(F)O/C(=C\[C@H]1CSCC[C@H]1S)C1CCCCC1 | 0.003 |
| FC(F)(F)O/C(=C\[C@H]1CSCC[C@@H]1S)C1CCCCC1 | 0.039 |
| FC(F)(F)O/C(=C/[C@H]1CSCC[C@@H]1S)C1CCCCC1 | 0.115 |